# Conformers (computed, isolated molecules, atoms numbered as in the SMILES, hydrogens last, ±0.004 eV)

## CSc1ncc(S(C)(=O)=O)o1

conformer,shape,energy above the lowest (eV)
1,C1-S2-C3-N4 0°; C5-C6-S7-C8 115°,0.000
2,C1-S2-C3-N4 -175°; C5-C6-S7-C8 -108°,0.063

## O=C1NC(=O)[C@H](c2ccncc2)[C@@H]1OC(F)(F)F

conformer,shape,energy above the lowest (eV)
1,C4-C6-C7-C8 111°; C6-C13-O14-C15 91°; C13-O14-C15-F16 -55°,0.000
2,C4-C6-C7-C8 138°; C6-C13-O14-C15 118°; C13-O14-C15-F16 -58°,0.031

## FCOCc1ccc(F)cc1

conformer,shape,energy above the lowest (eV)
1,F1-C2-O3-C4 -69°; C2-O3-C4-C5 -66°; O3-C4-C5-C6 -59°,0.000
2,F1-C2-O3-C4 -70°; C2-O3-C4-C5 -180°; O3-C4-C5-C6 -69°,0.034
3,F1-C2-O3-C4 71°; C2-O3-C4-C5 -107°; O3-C4-C5-C6 88°,0.079
4,F1-C2-O3-C4 -176°; C2-O3-C4-C5 -69°; O3-C4-C5-C6 -47°,0.186